Bond dissociation enthalpy by substituent, calculated (isolated molecules, 298.15 K, machine-learned potential, ±2 kJ/mol)

| substituent | molecule | product | bond dissociation enthalpy (kJ/mol) |
| --- | --- | --- | --- |
| H | CC(=O)OC(=O)CN | CC(=O)OC(=O)[CH]N + [H] | 328.1 |
| ethyl | CCCC(=O)OC(=O)CN | CCCC(=O)OC(=O)[CH]N + [H] | 329.8 |
| methoxycarbonyl | COC(=O)CC(=O)OC(=O)CN | COC(=O)CC(=O)OC(=O)[CH]N + [H] | 333.0 |
| dimethylphosphino | CP(C)CC(=O)OC(=O)CN | CP(C)CC(=O)OC(=O)[CH]N + [H] | 335.3 |
| methoxy | COCC(=O)OC(=O)CN | COCC(=O)OC(=O)[CH]N + [H] | 339.1 |

| substituent | molecule | product | bond dissociation enthalpy (kJ/mol) |
| --- | --- | --- | --- |
| ethyl | CCCCc1cccc(CC)c1 | CCCCc1c[c]cc(CC)c1 + [H] | 469.7 |
| aminomethyl | CCCCc1cccc(CN)c1 | CCCCc1c[c]cc(CN)c1 + [H] | 469.9 |
| acetamido | CCCCc1cccc(NC(C)=O)c1 | CCCCc1c[c]cc(NC(C)=O)c1 + [H] | 471.2 |
| acetyl | CCCCc1cccc(C(C)=O)c1 | CCCCc1c[c]cc(C(C)=O)c1 + [H] | 471.5 |
| ethynyl | C#Cc1cccc(CCCC)c1 | C#Cc1c[c]cc(CCCC)c1 + [H] | 471.5 |